Vibrations of COC(=O)CC(=S)C(F)(F)F, C5H5F3O2S, computed (gas phase, harmonic):

Vibrational wavenumbers, cm⁻¹: 23, 32, 52, 106, 150, 169, 221, 226, 274, 305, 367, 401, 498, 541, 584, 623, 637, 746, 789, 906, 916, 1034, 1061, 1169, 1186, 1203, 1212, 1224, 1241, 1313, 1356, 1373, 1468, 1479, 1498, 1508, 1805, 3070, 3077, 3134, 3155, 3188
Zero-point energy: 271.1 kJ/mol
Entropy at 298.15 K (vibrations below 60 cm^-1 counted as 60): 447.4 J/(mol K)
Rotational constants (GHz): 1.515, 0.622, 0.524